Calculated conformers of CO/C(Cc1ccco1)=N\CC(N)=O (gas phase, atoms numbered as in the SMILES, hydrogens last, from a machine-learned potential, ±0.1 kcal/mol):

| conformer | shape | energy above the lowest (kcal/mol) |
| --- | --- | --- |
| 1 | C1-O2-C3-C4 8°; O2-C3-C4-C5 73°; C3-C4-C5-C6 26°; C3-N10-C11-C12 179°; N10-C11-C12-N13 1° | 0.00 |
| 2 | C1-O2-C3-C4 8°; O2-C3-C4-C5 74°; C3-C4-C5-C6 22°; C3-N10-C11-C12 -177°; N10-C11-C12-N13 0° | 0.02 |
| 3 | C1-O2-C3-C4 -4°; O2-C3-C4-C5 175°; C3-C4-C5-C6 101°; C3-N10-C11-C12 -180°; N10-C11-C12-N13 0° | 0.92 |